Geometry and vibrations, calculated (gas phase, Å, at the energy minimum):

**N#Cc1nncn1C(=O)NCO, C5H5N5O2**

Frequencies (harmonic, cm-1): 45, 67, 103, 136, 153, 195, 205, 298, 357, 443, 456, 473, 479, 563, 595, 645, 654, 693, 773, 828, 892, 964, 1003, 1040, 1078, 1105, 1173, 1201, 1261, 1306, 1367, 1400, 1415, 1447, 1492, 1510, 1520, 1565, 1790, 2293, 3082, 3163, 3297, 3619, 3813
Zero-point energy: 3.221 eV
Entropy at 298.15 K (vibrations below 60 cm^-1 counted as 60): 429.6 J/(mol K)
Rotational constants (GHz): 1.585, 0.718, 0.512

17
C5H5N5O2
O 1.461 -2.097 1.764
N -2.888 1.196 -1.476
N 0.756 3.072 0.804
H 2.832 -0.731 1.225
H -2.444 -0.883 -1.583
O -0.284 -1.762 -0.620
C -2.186 0.115 -1.280
C -1.086 1.756 -0.428
H 2.283 -1.787 -0.099
H 1.090 0.703 0.784
N -1.022 0.392 -0.617
C -0.092 2.522 0.239
N -2.187 2.249 -0.930
C -0.063 -0.621 -0.283
C 1.978 -1.240 0.792
H 0.822 -2.669 1.329
N 1.030 -0.216 0.379

**N#Cc1nncnc1B(O)O, C4H3BN4O2**

Frequencies (harmonic, cm-1): 47, 94, 128, 176, 180, 311, 334, 385, 392, 505, 560, 567, 594, 594, 675, 679, 693, 830, 873, 976, 1007, 1034, 1059, 1120, 1148, 1241, 1323, 1376, 1462, 1491, 1543, 1569, 2294, 3215, 3792, 3856
Zero-point energy: 2.363 eV
Entropy at 298.15 K (vibrations below 60 cm^-1 counted as 60): 400.9 J/(mol K)
Rotational constants (GHz): 1.473, 1.170, 0.652

14
C4H3BN4O2
C 1.649 1.676 0.215
H -1.336 -3.057 -0.013
C -2.159 0.651 -0.580
H 1.767 -1.831 0.636
H 2.652 2.020 0.423
O 0.981 -2.370 0.496
C -0.782 0.958 -0.291
N -0.474 2.258 -0.368
C 0.160 -0.028 0.044
O -1.295 -2.102 -0.100
N 1.410 0.369 0.304
N -3.270 0.430 -0.811
B -0.072 -1.598 0.153
N 0.771 2.624 -0.110

**N#Cc1nncnc1Cc1ccc2c(c1)CCCCC2, C16H16N4**

Frequencies (harmonic, cm-1): 15, 30, 45, 78, 112, 118, 130, 186, 195, 228, 244, 275, 327, 342, 349, 368, 392, 423, 446, 460, 498, 514, 525, 559, 575, 602, 605, 665, 718, 732, 742, 768, 815, 826, 844, 856, 877, 889, 911, 923, 941, 964, 973, 981, 984, 993, 1048, 1056, 1100, 1114, 1122, 1125, 1166, 1170, 1180, 1212, 1222, 1232, 1242, 1264, 1287, 1292, 1296, 1328, 1331, 1342, 1350, 1371, 1373, 1381, 1396, 1403, 1450, 1461, 1483, 1487, 1488, 1489, 1498, 1502, 1541, 1557, 1575, 1624, 1659, 2288, 3012, 3017, 3018, 3026, 3028, 3066, 3068, 3072, 3077, 3080, 3084, 3126, 3168, 3169, 3185, 3211
Zero-point energy: 7.994 eV
Entropy at 298.15 K (vibrations below 60 cm^-1 counted as 60): 540.7 J/(mol K)
Rotational constants (GHz): 0.654, 0.200, 0.182

36
C16H16N4
H 0.074 -3.694 -1.194
N -2.408 -3.339 -1.435
C -1.733 -3.065 -0.328
H 0.053 2.043 1.949
C -3.739 -3.285 -1.330
H -4.315 -3.500 -2.219
C 1.120 1.012 -1.000
H 0.998 -1.385 1.393
N -3.790 -2.731 0.875
H 0.715 4.403 1.516
H 2.052 0.428 2.224
C 0.781 3.464 -0.407
C 1.257 3.586 1.037
C 0.079 -1.017 -1.838
H 0.172 -3.435 0.556
H -0.284 3.218 -0.429
C -1.780 -2.463 2.071
C 1.925 1.132 1.402
C -0.236 -3.046 -0.376
H 1.413 2.655 -2.299
C 0.863 -0.915 0.426
H 2.927 1.476 1.125
H 0.377 0.760 -2.991
H 2.620 2.540 -1.035
H 1.421 2.572 2.907
H 0.887 4.441 -0.883
H 2.313 3.877 1.031
C 1.550 2.433 -1.241
N -1.179 -2.237 3.034
C 0.257 -1.632 -0.602
C -2.460 -2.758 0.838
N -4.452 -2.998 -0.243
H -0.395 -1.557 -2.647
C 0.512 0.289 -2.026
C 1.298 0.397 0.247
C 1.106 2.331 1.890

**N#Cc1nncnc1F, C4HFN4**

Frequencies (harmonic, cm-1): 113, 140, 228, 366, 385, 484, 502, 592, 604, 619, 742, 810, 932, 983, 1069, 1159, 1203, 1330, 1371, 1467, 1556, 1619, 2296, 3227
Zero-point energy: 1.475 eV
Entropy at 298.15 K (vibrations below 60 cm^-1 counted as 60): 345.2 J/(mol K)
Rotational constants (GHz): 3.082, 1.619, 1.062

10
C4HFN4
C 0.318 1.910 -1.077
N -1.306 0.300 -0.448
C -0.687 -1.521 0.771
N 0.639 2.894 -1.595
N -1.643 -0.832 0.161
N 0.614 -1.202 0.845
F 2.176 0.295 0.260
C 0.923 -0.096 0.244
C -0.035 0.686 -0.419
H -0.998 -2.434 1.257

**N#Cc1nncnc1[N+](=O)[O-], C4HN5O2**

Frequencies (harmonic, cm-1): 36, 89, 135, 176, 237, 332, 362, 376, 490, 547, 566, 624, 675, 732, 809, 826, 902, 979, 1051, 1130, 1162, 1266, 1343, 1382, 1441, 1527, 1603, 1631, 2297, 3230
Zero-point energy: 1.733 eV
Entropy at 298.15 K (vibrations below 60 cm^-1 counted as 60): 389.3 J/(mol K)
Rotational constants (GHz): 1.591, 1.255, 0.738

12
C4HN5O2
C -0.315 0.107 -0.393
O -2.530 -0.292 -0.014
N -1.008 -2.198 2.244
N 2.106 0.805 0.476
N -1.663 -0.259 -0.872
N 0.351 0.954 -1.127
N 1.426 -0.074 1.193
C 0.202 -0.430 0.788
C 1.553 1.280 -0.639
C -0.482 -1.397 1.598
O -1.782 -0.490 -2.058
H 2.141 1.993 -1.196

**N#Cc1nnco1, C3HN3O**

Frequencies (harmonic, cm-1): 169, 176, 453, 534, 593, 653, 714, 870, 966, 983, 1012, 1138, 1242, 1340, 1543, 1564, 2309, 3304
Zero-point energy: 1.213 eV
Entropy at 298.15 K (vibrations below 60 cm^-1 counted as 60): 309.7 J/(mol K)
Rotational constants (GHz): 10.229, 2.104, 1.745

8
C3HN3O
C -0.605 -1.796 0.491
O 0.928 -0.089 -0.170
N -0.814 -2.900 0.762
N -1.176 0.542 0.125
C 0.780 1.233 -0.411
H 1.649 1.793 -0.699
C -0.337 -0.439 0.157
N -0.426 1.656 -0.255